**Calculated geometry (isolated molecules, Å, at the energy minimum)**

**C#CC/C(=C/C=C)C(=O)c1ccc([N+](=O)[O-])cc1, C14H11NO3**

Rotational constants (GHz): 0.853, 0.200, 0.185

29
C14H11NO3
H -1.5862 1.2565 2.7390
C -0.8269 1.3521 0.1253
H 3.9775 -0.1440 -0.5566
C -0.9177 0.1690 -0.7878
N -1.3758 -3.1145 -3.3990
C 0.8004 1.7693 4.7941
H -0.1874 -1.2651 0.6357
H 1.8601 0.9779 2.2818
C 0.1338 1.8020 3.7907
C 2.1178 0.5302 0.1858
C -1.2173 -1.9697 -2.4887
C -1.4218 0.3664 -2.0750
C -0.7293 -2.1995 -1.2130
C -0.6700 1.8296 2.5753
H -0.9931 2.8507 2.3649
H -1.6976 1.3656 -2.3792
H 3.8780 0.1089 1.2725
O -1.8153 -2.8902 -4.5163
C 1.3274 0.9319 1.3377
H -1.9432 -0.5817 -3.9444
H 1.6659 0.5623 -0.7967
H 1.3765 1.7509 5.6856
O -1.5073 2.3380 -0.0916
H -0.4789 -3.2028 -0.9077
C 0.0341 1.2996 1.3449
C -0.5740 -1.1139 -0.3615
C -1.5662 -0.7051 -2.9418
C 3.3941 0.1427 0.3053
O -1.0580 -4.2171 -2.9796

**Sc1ccc(-c2ccc(Cl)cc2)s1, C10H7ClS2**

Rotational constants (GHz): 2.531, 0.201, 0.188

20
C10H7ClS2
H 3.0034 2.2789 -1.0717
C 1.1908 -1.1094 -0.7171
C 2.4917 1.3342 -0.9639
C -1.3847 0.9046 1.1412
H -0.8689 1.7735 1.5208
C -2.7010 0.5421 1.5209
C 1.2079 1.2773 -0.4417
C 0.5407 0.0561 -0.3024
Cl 4.7142 0.2265 -2.0224
C 2.4717 -1.0641 -1.2504
C 3.1155 0.1600 -1.3653
H 0.6984 -2.0667 -0.6087
S -1.9004 -1.2668 -0.0993
C -0.8064 0.0121 0.2720
S -4.6923 -1.3784 1.0806
H 2.9713 -1.9676 -1.5662
H 0.7124 2.1943 -0.1556
H -4.3276 -2.3837 1.8875
C -3.1155 -0.6256 0.9385
H -3.3212 1.1028 2.2032

**COC/C=C\C(=O)OCc1ccc(C#N)cc1, C13H13NO3**

Rotational constants (GHz): 0.790, 0.190, 0.166

30
C13H13NO3
H -0.6401 -4.1124 -0.5005
H -2.7168 2.5325 -1.5162
C -1.3485 -2.1858 -0.1246
H 0.6067 -2.9444 1.8519
C -0.8930 3.5448 -1.9934
C 2.6626 -4.4399 1.3298
C 0.1082 2.4160 0.3501
C -1.6972 2.7291 -1.2127
C 0.9220 3.2351 -0.4198
H -2.2372 -2.3182 -0.7229
H -3.1138 1.6403 0.7888
C 0.4202 3.7999 -1.5930
H 0.4930 1.9580 1.2498
C -1.1724 -0.8796 0.5256
H 2.5025 -4.2920 2.4020
O -0.2516 -0.5697 1.2465
C 0.8128 -3.1359 0.7929
C -1.2058 2.1604 -0.0376
C 1.2556 4.6512 -2.3907
H 3.3610 -3.6773 0.9725
H -1.7242 1.1961 1.8088
H 1.4588 -2.3200 0.4498
N 1.9288 5.3407 -3.0331
H -1.2712 3.9893 -2.9021
O -2.1882 -0.0466 0.2191
H 1.9398 3.4380 -0.1210
C -2.0916 1.2725 0.7884
C -0.4559 -3.1731 0.0060
H 3.0895 -5.4241 1.1631
O 1.4458 -4.3851 0.6226

**CN(C)c1c(NS(=O)(=O)c2nnc[nH]2)c(O)cc2c1SCC2, C12H15N5O3S2**

Rotational constants (GHz): 0.399, 0.193, 0.184

37
C12H15N5O3S2
N -1.4970 1.3075 -1.1948
H -3.3734 -2.2348 -0.5629
S -0.8058 2.0131 -2.4910
C -0.7169 0.9582 -0.0476
C 0.6418 1.4488 1.8772
H -0.4662 -3.1123 -0.4527
H -0.1656 -1.6495 4.2909
N -1.5338 -1.2591 -0.5332
H 3.9136 1.0430 -2.4786
O -1.6443 1.7635 -3.6038
H 2.4457 -0.7371 3.0115
C -0.0649 1.8954 0.7585
C 2.8594 0.8816 -2.6124
H -2.5138 -2.4119 0.9801
C 0.6981 -1.8260 3.6513
N 0.9463 -0.0281 -3.0545
C -2.7369 -1.7244 0.1583
N 1.9170 1.8316 -2.3994
C -0.0317 -0.8227 1.4224
H 1.3391 -2.5753 4.1078
H 1.1501 2.1861 2.4830
H 0.0571 -1.9527 -1.7007
C 1.4246 -0.5218 3.3375
C -0.7282 -0.4122 0.2921
C 0.6678 0.1080 2.2004
N 2.3060 -0.2407 -3.0046
H 1.4768 0.1269 4.2107
C 0.7462 1.2117 -2.6971
H -0.4303 3.4437 -0.3250
S 0.1109 -2.4663 2.0503
H -1.9530 0.4369 -1.4992
H -1.4608 -2.8318 -1.8905
H 2.0180 2.7852 -2.0938
O -0.4303 3.3522 -2.1324
H -3.2783 -0.8673 0.5553
C -0.8010 -2.3534 -1.1682
O -0.0862 3.2340 0.5552

**CN(C)CNc1cccc(C(=O)O)c1, C10H14N2O2**

Rotational constants (GHz): 1.899, 0.294, 0.267

28
C10H14N2O2
N -1.2530 0.1799 -2.2393
H -1.7289 -0.6719 -4.0795
H -2.3089 -1.5711 -2.6736
C -2.1592 -0.5735 -3.0850
H -0.5436 1.3885 -3.7806
O 1.8588 1.3223 4.2752
H 3.5108 -0.0064 5.0293
C 0.5935 -1.0685 0.0442
H 0.1951 -1.3857 -0.9081
C 1.6958 -0.1926 2.4362
C 0.1182 0.1112 0.6289
C -1.8027 0.2758 -0.8990
H 2.9511 -1.9356 2.3379
H -1.9348 2.0751 -2.9147
H -2.0752 -0.7388 -0.5881
H 0.3415 1.4494 2.3105
H -3.1432 -0.0881 -3.1840
C 2.2424 0.3266 3.7128
O 3.2399 -0.4354 4.2087
C 1.6024 -1.7972 0.6640
H 1.9576 -2.7048 0.1965
C 0.6827 0.5411 1.8311
C 2.1653 -1.3728 1.8597
N -0.8771 0.8732 0.0269
H -1.2786 1.5683 0.6308
H -0.3283 2.0457 -2.1521
C -1.0045 1.4955 -2.8006
H -2.7171 0.8901 -0.8881

**NC/C=C/CCN, C5H12N2**

Rotational constants (GHz): 5.009, 1.165, 1.006

19
C5H12N2
H -2.2683 -1.0370 -1.4397
N -1.4255 -1.5968 -1.4037
C 0.0673 0.4137 -1.7445
C 0.8442 0.8438 2.0581
H 1.7831 0.2845 1.9770
H 1.0959 1.8510 2.3963
C -0.3847 -0.9748 -2.2123
N -0.1000 0.2871 3.0284
H 1.6381 -0.1893 -0.3178
H 0.4770 -1.6450 -2.2254
C 0.2016 0.9202 0.7104
H -1.1397 -1.6054 -0.4321
H -0.7473 -0.9118 -3.2381
H -0.7364 1.4643 0.6612
H -0.2865 -0.6831 2.8120
H 0.2916 0.3122 3.9599
H -0.7931 1.0864 -1.7230
C 0.7055 0.3656 -0.3931
H 0.7772 0.8146 -2.4734